**Conformers (calculated, isolated molecules, atoms numbered as in the SMILES, hydrogens last, ±0.1 kcal/mol)**

**C=C(S)[C@@H]1c2ncnnc2[C@H](NC(C)=O)C[C@@H]1C=O**

conformer: shape | relative energy (kcal/mol)
1: C1-C2-S3-H22 155°; C1-C2-C4-C5 -120°; C10-C11-N12-C13 -51°; C11-N12-C13-C14 170°; C16-C17-C18-O19 11° | 0.00
2: C1-C2-S3-H22 13°; C1-C2-C4-C5 37°; C10-C11-N12-C13 -53°; C11-N12-C13-C14 174°; C16-C17-C18-O19 1° | 0.75
3: C1-C2-S3-H22 -145°; C1-C2-C4-C5 35°; C10-C11-N12-C13 -53°; C11-N12-C13-C14 171°; C16-C17-C18-O19 125° | 0.85
4: C1-C2-S3-H22 3°; C1-C2-C4-C5 -127°; C10-C11-N12-C13 161°; C11-N12-C13-C14 -171°; C16-C17-C18-O19 137° | 1.15
5: C1-C2-S3-H22 13°; C1-C2-C4-C5 36°; C10-C11-N12-C13 157°; C11-N12-C13-C14 -169°; C16-C17-C18-O19 -4° | 1.49

**C=C(S)[C@@H]1c2ncnnc2[C@H](NC(C)=O)C[C@H]1C=O**

1: C1-C2-S3-H22 -146°; C1-C2-C4-C5 22°; C10-C11-N12-C13 161°; C11-N12-C13-C14 -170°; C16-C17-C18-O19 126° | 0.00
2: C1-C2-S3-H22 -145°; C1-C2-C4-C5 22°; C10-C11-N12-C13 160°; C11-N12-C13-C14 -169°; C16-C17-C18-O19 126° | 0.02
3: C1-C2-S3-H22 167°; C1-C2-C4-C5 -115°; C10-C11-N12-C13 -38°; C11-N12-C13-C14 171°; C16-C17-C18-O19 5° | 0.67
4: C1-C2-S3-H22 2°; C1-C2-C4-C5 -118°; C10-C11-N12-C13 162°; C11-N12-C13-C14 -171°; C16-C17-C18-O19 128° | 0.72
5: C1-C2-S3-H22 154°; C1-C2-C4-C5 -118°; C10-C11-N12-C13 -52°; C11-N12-C13-C14 172°; C16-C17-C18-O19 -2° | 0.82

**C=C(S)c1nncc2nc3ncnnc3cc12**

1: C1-C2-S3-H20 -153°; C1-C2-C4-N5 137° | 0.00
2: C1-C2-S3-H20 -10°; C1-C2-C4-N5 -139° | 1.67
3: C1-C2-S3-H20 -6°; C1-C2-C4-N5 -61° | 2.00

**C=C(SC(=O)OC)[C@@H]1S[C@@H]1[C@@H](C)NO**

1: C1-C2-S3-C4 99°; C2-S3-C4-O5 -7°; S3-C4-O6-C7 178°; C1-C2-C8-S9 -146°; S9-C10-C11-C12 79° | 0.00
2: C1-C2-S3-C4 -113°; C2-S3-C4-O5 0°; S3-C4-O6-C7 -180°; C1-C2-C8-S9 -24°; S9-C10-C11-C12 -175° | 0.13
3: C1-C2-S3-C4 119°; C2-S3-C4-O5 -3°; S3-C4-O6-C7 179°; C1-C2-C8-S9 121°; S9-C10-C11-C12 70° | 0.45
4: C1-C2-S3-C4 118°; C2-S3-C4-O5 -2°; S3-C4-O6-C7 -180°; C1-C2-C8-S9 123°; S9-C10-C11-C12 56° | 0.80
5: C1-C2-S3-C4 116°; C2-S3-C4-O5 -1°; S3-C4-O6-C7 180°; C1-C2-C8-S9 109°; S9-C10-C11-C12 71° | 1.12